## Calculated conformers (isolated molecules, atoms numbered as in the SMILES, hydrogens last, ±0.1 kcal/mol)

### CC(=O)N[C@@H]1CCN[C@H](C(C)C)CC1

conformer: shape | ΔE (kcal/mol)
- 1: C1-C2-N4-C5 -179°; C2-N4-C5-C6 -154°; N8-C9-C10-C11 164° | 0.00
- 2: C1-C2-N4-C5 175°; C2-N4-C5-C6 -76°; N8-C9-C10-C11 164° | 0.41
- 3: C1-C2-N4-C5 179°; C2-N4-C5-C6 -156°; N8-C9-C10-C11 -69° | 0.68
- 4: C1-C2-N4-C5 -178°; C2-N4-C5-C6 -164°; N8-C9-C10-C11 59° | 1.10
- 5: C1-C2-N4-C5 179°; C2-N4-C5-C6 -156°; N8-C9-C10-C11 173° | 1.47

### CC(=O)N[C@@H]1CCN[C@](O)(CCO)C1

- 1: C1-C2-N4-C5 -180°; C2-N4-C5-C6 63°; N8-C9-O10-H25 -74°; N8-C9-C11-C12 -59°; C9-C11-C12-O13 66°; N4 on C5 equatorial; O10 on C9 axial; C11 on C9 equatorial; hydrogen bond O13-H···N8 2.04 Å | 0.00
- 2: C1-C2-N4-C5 -176°; C2-N4-C5-C6 -160°; N8-C9-O10-H25 -75°; N8-C9-C11-C12 58°; C9-C11-C12-O13 57°; N4 on C5 equatorial; O10 on C9 axial; C11 on C9 equatorial; hydrogen bond O10-H···O13 2.00 Å | 0.22
- 3: C1-C2-N4-C5 13°; C2-N4-C5-C6 -151°; N8-C9-O10-H25 -76°; N8-C9-C11-C12 51°; C9-C11-C12-O13 54°; N4 on C5 equatorial; O10 on C9 axial; C11 on C9 equatorial; hydrogen bond O10-H···O13 1.97 Å | 0.90
- 4: C1-C2-N4-C5 179°; C2-N4-C5-C6 63°; N8-C9-O10-H25 -70°; N8-C9-C11-C12 56°; C9-C11-C12-O13 61°; N4 on C5 equatorial; O10 on C9 axial; C11 on C9 equatorial; hydrogen bond O10-H···O13 1.98 Å | 1.15
- 5: C1-C2-N4-C5 13°; C2-N4-C5-C6 -152°; N8-C9-O10-H25 -75°; N8-C9-C11-C12 57°; C9-C11-C12-O13 57°; N4 on C5 equatorial; O10 on C9 axial; C11 on C9 equatorial; hydrogen bond O10-H···O13 1.99 Å | 1.34

### CC(=O)N[C@@H]1CCN[C@@H](S[C@]23CC[C@H]2CC3)CC1

- 1: C1-C2-N4-C5 -178°; C2-N4-C5-C6 -157°; N8-C9-S10-C11 -58°; C9-S10-C11-C12 -65° | 0.00
- 2: C1-C2-N4-C5 -179°; C2-N4-C5-C6 -156°; N8-C9-S10-C11 -67°; C9-S10-C11-C12 66° | 0.44
- 3: C1-C2-N4-C5 -176°; C2-N4-C5-C6 -156°; N8-C9-S10-C11 62°; C9-S10-C11-C12 -79° | 0.56
- 4: C1-C2-N4-C5 -178°; C2-N4-C5-C6 66°; N8-C9-S10-C11 -56°; C9-S10-C11-C12 -60° | 1.10
- 5: C1-C2-N4-C5 -176°; C2-N4-C5-C6 66°; N8-C9-S10-C11 -55°; C9-S10-C11-C12 77° | 1.13

### CC(=O)N[C@@H]1CCN[C@H](S[C@]23CC[C@H]2CC3)CC1

- 1: C1-C2-N4-C5 -180°; C2-N4-C5-C6 -76°; N8-C9-S10-C11 91°; C9-S10-C11-C12 66° | 0.00
- 2: C1-C2-N4-C5 176°; C2-N4-C5-C6 -80°; N8-C9-S10-C11 61°; C9-S10-C11-C12 -87° | 0.63
- 3: C1-C2-N4-C5 -179°; C2-N4-C5-C6 69°; N8-C9-S10-C11 178°; C9-S10-C11-C12 -179° | 2.26
- 4: C1-C2-N4-C5 176°; C2-N4-C5-C6 77°; N8-C9-S10-C11 49°; C9-S10-C11-C12 41°; hydrogen bond N8-H···O3 2.17 Å | 2.51
- 5: C1-C2-N4-C5 178°; C2-N4-C5-C6 -77°; N8-C9-S10-C11 172°; C9-S10-C11-C12 -56° | 2.79

### CC(=O)N[C@@H]1CCN[C@H]1/N=N/[C@@]12CC[C@@H](C#N)[C@H]1NCNC[C@@H]2F

- 1: C1-C2-N4-C5 178°; C2-N4-C5-C6 -90°; N8-C9-N10-N11 5°; N10-N11-C12-C13 43° | 0.00
- 2: C1-C2-N4-C5 175°; C2-N4-C5-C6 -79°; N8-C9-N10-N11 -122°; N10-N11-C12-C13 42°; hydrogen bond N19-H···N11 2.25 Å | 2.96
- 3: C1-C2-N4-C5 -173°; C2-N4-C5-C6 -134°; N8-C9-N10-N11 -162°; N10-N11-C12-C13 111° | 3.42
- 4: C1-C2-N4-C5 -176°; C2-N4-C5-C6 -87°; N8-C9-N10-N11 -171°; N10-N11-C12-C13 110° | 4.05

### CC(=O)N[C@@H]1CCN[C@@H]2C[C@H]3CCS[C@@H](S(C)(=O)=O)[C@@H]3[C@@H]21

- 1: C1-C2-N4-C5 177°; C2-N4-C5-C6 -116°; S14-C15-S16-C17 -62°; hydrogen bond N4-H···N8 2.20 Å | 0.00
- 2: C1-C2-N4-C5 174°; C2-N4-C5-C6 -116°; S14-C15-S16-C17 56°; hydrogen bond N4-H···N8 2.20 Å | 5.89
- 3: C1-C2-N4-C5 -174°; C2-N4-C5-C6 -73°; S14-C15-S16-C17 -61°; hydrogen bond N4-H···O18 1.89 Å | 6.32